Calculated conformers (gas phase, atoms numbered as in the SMILES, hydrogens last, ±0.1 kcal/mol)

NC(=O)[C@H]1C[C@@H](F)CC[C@H]1CO:

{"conformer": "1", "shape": "H13-N1-C2-O3 2°; N1-C2-C4-C5 -29°; C9-C10-C11-O12 177°; C10-C11-O12-H26 -77°; C2 on C4 axial; F7 on C6 axial; C11 on C10 equatorial; hydrogen bond O12-H···O3 1.95 Å", "delta_e_kcal_per_mol": 0.00}
{"conformer": "2", "shape": "H13-N1-C2-O3 171°; N1-C2-C4-C5 -22°; C9-C10-C11-O12 51°; C10-C11-O12-H26 80°; C2 on C4 axial; F7 on C6 axial; C11 on C10 equatorial; hydrogen bond O12-H···O3 1.94 Å", "delta_e_kcal_per_mol": 2.11}
{"conformer": "3", "shape": "H13-N1-C2-O3 -6°; N1-C2-C4-C5 135°; C9-C10-C11-O12 -160°; C10-C11-O12-H26 -80°; C2 on C4 equatorial; F7 on C6 equatorial; C11 on C10 axial; hydrogen bond O12-H···O3 1.97 Å", "delta_e_kcal_per_mol": 2.82}
{"conformer": "4", "shape": "H13-N1-C2-O3 178°; N1-C2-C4-C5 159°; C9-C10-C11-O12 -59°; C10-C11-O12-H26 -177°; C2 on C4 equatorial; F7 on C6 equatorial; C11 on C10 axial", "delta_e_kcal_per_mol": 4.82}

NC(=O)[C@H]1CC[C@H](CO)[C@H](Cc2ccccc2)C1:

{"conformer": "1", "shape": "H19-N1-C2-O3 -165°; N1-C2-C4-C5 -158°; C6-C7-C8-O9 64°; C7-C8-O9-H29 -64°; C7-C10-C11-C12 167°; C2 on C4 axial; C8 on C7 axial; C11 on C10 equatorial", "delta_e_kcal_per_mol": 0.00}
{"conformer": "2", "shape": "H19-N1-C2-O3 -172°; N1-C2-C4-C5 -20°; C6-C7-C8-O9 68°; C7-C8-O9-H29 -175°; C7-C10-C11-C12 174°; C2 on C4 equatorial; C8 on C7 equatorial; C11 on C10 axial", "delta_e_kcal_per_mol": 0.02}
{"conformer": "3", "shape": "H19-N1-C2-O3 -7°; N1-C2-C4-C5 -156°; C6-C7-C8-O9 59°; C7-C8-O9-H29 61°; C7-C10-C11-C12 167°; C2 on C4 axial; C8 on C7 axial; C11 on C10 equatorial", "delta_e_kcal_per_mol": 0.02}
{"conformer": "4", "shape": "H19-N1-C2-O3 -172°; N1-C2-C4-C5 52°; C6-C7-C8-O9 52°; C7-C8-O9-H29 170°; C7-C10-C11-C12 55°; C2 on C4 axial; C8 on C7 axial; C11 on C10 equatorial", "delta_e_kcal_per_mol": 0.39}
{"conformer": "5", "shape": "H19-N1-C2-O3 -169°; N1-C2-C4-C5 51°; C6-C7-C8-O9 -69°; C7-C8-O9-H29 -180°; C7-C10-C11-C12 58°; C2 on C4 axial; C8 on C7 axial; C11 on C10 equatorial", "delta_e_kcal_per_mol": 0.87}